Conformers, computed (gas phase, atoms numbered as in the SMILES, hydrogens last, ±0.4 kJ/mol):

**NS(=O)(=O)c1nnc(/N=C\c2ccncc2C(=O)NC2CCC2)o1**

conformer: shape | ΔE (kJ/mol)
1: H25-N1-S2-O3 -180°; N1-S2-C5-N6 -1°; N7-C8-N9-C10 -55°; N9-C10-C11-C12 -66°; C15-C16-C17-O18 -50°; hydrogen bond N19-H···N7 2.18 Å | 0.0
2: H25-N1-S2-O3 180°; N1-S2-C5-N6 -2°; N7-C8-N9-C10 -58°; N9-C10-C11-C12 -65°; C15-C16-C17-O18 -45°; hydrogen bond N19-H···N7 2.18 Å | 1.5
3: H25-N1-S2-O3 178°; N1-S2-C5-N6 -2°; N7-C8-N9-C10 -49°; N9-C10-C11-C12 -88°; C15-C16-C17-O18 -150° | 2.4
4: H25-N1-S2-O3 -2°; N1-S2-C5-N6 -113°; N7-C8-N9-C10 -54°; N9-C10-C11-C12 -66°; C15-C16-C17-O18 -47°; hydrogen bond N19-H···N7 2.16 Å | 2.5
5: H25-N1-S2-O3 180°; N1-S2-C5-N6 3°; N7-C8-N9-C10 126°; N9-C10-C11-C12 -58°; C15-C16-C17-O18 -45° | 6.6

**NS(=O)(=O)c1nnc(OC[C@H]2CCCSC2)n1C(=O)O**

1: H21-N1-S2-O3 -47°; N1-S2-C5-N6 -1°; N7-C8-O9-C10 -2°; C8-O9-C10-C11 -78°; O9-C10-C11-C12 177°; C10 on C11 axial | 0.0
2: H21-N1-S2-O3 -177°; N1-S2-C5-N6 1°; N7-C8-O9-C10 4°; C8-O9-C10-C11 77°; O9-C10-C11-C12 57°; C10 on C11 axial | 1.2
3: H21-N1-S2-O3 -6°; N1-S2-C5-N6 112°; N7-C8-O9-C10 7°; C8-O9-C10-C11 178°; O9-C10-C11-C12 177°; C10 on C11 axial | 13.6
4: H21-N1-S2-O3 6°; N1-S2-C5-N6 -110°; N7-C8-O9-C10 -5°; C8-O9-C10-C11 -107°; O9-C10-C11-C12 67°; C10 on C11 axial | 16.6
5: H21-N1-S2-O3 18°; N1-S2-C5-N6 -121°; N7-C8-O9-C10 5°; C8-O9-C10-C11 75°; O9-C10-C11-C12 49°; hydrogen bond N1-H···O19 2.23 Å | 18.7